**Effects of one substituent, calculated (isolated molecules, 298.15 K, machine-learned potential, ±2 kJ/mol)**

Bond dissociation enthalpy

| substituent | molecule | product | bond dissociation enthalpy (kJ/mol) |
| --- | --- | --- | --- |
| aminomethyl | NCc1ccc2cc[nH]c2c1 | NCc1ccc2c[c][nH]c2c1 + [H] | 497.9 |
| H | c1ccc2[nH]ccc2c1 | [c]1cc2ccccc2[nH]1 + [H] | 498.1 |
| ethyl | CCc1ccc2cc[nH]c2c1 | CCc1ccc2c[c][nH]c2c1 + [H] | 498.2 |
| benzyl | c1ccc(Cc2ccc3cc[nH]c3c2)cc1 | [c]1cc2ccc(Cc3ccccc3)cc2[nH]1 + [H] | 498.2 |
| isopropyl | CC(C)c1ccc2cc[nH]c2c1 | CC(C)c1ccc2c[c][nH]c2c1 + [H] | 498.3 |
| phenyl | c1ccc(-c2ccc3cc[nH]c3c2)cc1 | [c]1cc2ccc(-c3ccccc3)cc2[nH]1 + [H] | 498.4 |
| acetyl | CC(=O)c1ccc2cc[nH]c2c1 | CC(=O)c1ccc2c[c][nH]c2c1 + [H] | 498.5 |
| methoxycarbonyl | COC(=O)c1ccc2cc[nH]c2c1 | COC(=O)c1ccc2c[c][nH]c2c1 + [H] | 498.5 |
| carbamoyl | NC(=O)c1ccc2cc[nH]c2c1 | NC(=O)c1ccc2c[c][nH]c2c1 + [H] | 498.7 |
| acetamido | CC(=O)Nc1ccc2cc[nH]c2c1 | CC(=O)Nc1ccc2c[c][nH]c2c1 + [H] | 498.7 |
| formyl | O=Cc1ccc2cc[nH]c2c1 | O=Cc1ccc2c[c][nH]c2c1 + [H] | 498.7 |
| vinyl | C=Cc1ccc2cc[nH]c2c1 | C=Cc1ccc2c[c][nH]c2c1 + [H] | 498.7 |
| amino | Nc1ccc2cc[nH]c2c1 | Nc1ccc2c[c][nH]c2c1 + [H] | 498.7 |
| trifluoromethyl | FC(F)(F)c1ccc2cc[nH]c2c1 | FC(F)(F)c1ccc2c[c][nH]c2c1 + [H] | 498.9 |
| ethynyl | C#Cc1ccc2cc[nH]c2c1 | C#Cc1ccc2c[c][nH]c2c1 + [H] | 498.9 |
| methoxy | COc1ccc2cc[nH]c2c1 | COc1ccc2c[c][nH]c2c1 + [H] | 499.2 |
| bromo | Brc1ccc2cc[nH]c2c1 | Brc1ccc2c[c][nH]c2c1 + [H] | 499.3 |
| methylsulfonyl | CS(=O)(=O)c1ccc2cc[nH]c2c1 | CS(=O)(=O)c1ccc2c[c][nH]c2c1 + [H] | 499.4 |
| fluoro | Fc1ccc2cc[nH]c2c1 | Fc1ccc2c[c][nH]c2c1 + [H] | 499.4 |
| nitro | O=[N+]([O-])c1ccc2cc[nH]c2c1 | O=[N+]([O-])c1ccc2c[c][nH]c2c1 + [H] | 499.9 |

Hydrogenation of the C=C bond with [H][H]

| substituent | molecule | product | reaction enthalpy (kJ/mol) |
| --- | --- | --- | --- |
| carboxy | O=C(O)C1C=CCC=C1 | O=C(O)C1C=CCCC1 | -117.7 |
| chloro | ClC1C=CCC=C1 | ClC1C=CCCC1 | -115.1 |
| cyanomethyl | N#CCC1C=CCC=C1 | N#CCC1C=CCCC1 | -114.1 |
| bromo | BrC1C=CCC=C1 | BrC1C=CCCC1 | -113.3 |
| 4-cyanophenyl | N#Cc1ccc(C2C=CCC=C2)cc1 | N#Cc1ccc(C2C=CCCC2)cc1 | -113.3 |
| propargyl | C#CCC1C=CCC=C1 | C#CCC1C=CCCC1 | -113.3 |
| benzyl | C1=CC(Cc2ccccc2)C=CC1 | C1=CC(Cc2ccccc2)CCC1 | -113.0 |
| methyl | CC1C=CCC=C1 | CC1C=CCCC1 | -112.9 |
| oxiranyl | C1=CC(C2CO2)C=CC1 | C1=CC(C2CO2)CCC1 | -112.8 |
| phenyl | C1=CC(c2ccccc2)C=CC1 | C1=CC(c2ccccc2)CCC1 | -112.7 |
| 4-fluorophenyl | Fc1ccc(C2C=CCC=C2)cc1 | Fc1ccc(C2C=CCCC2)cc1 | -112.6 |
| cyclobutyl | C1=CC(C2CCC2)C=CC1 | C1=CC(C2CCC2)CCC1 | -112.6 |
| methoxy | COC1C=CCC=C1 | COC1C=CCCC1 | -112.6 |
| amino | NC1C=CCC=C1 | NC1C=CCCC1 | -112.4 |
| 2-oxopropyl | CC(=O)CC1C=CCC=C1 | CC(=O)CC1C=CCCC1 | -112.2 |
| ethyl | CCC1C=CCC=C1 | CCC1C=CCCC1 | -111.2 |
| mercapto | SC1C=CCC=C1 | SC1C=CCCC1 | -110.8 |
| dimethylamino | CN(C)C1C=CCC=C1 | CN(C)C1C=CCCC1 | -110.2 |
| dihydroxyboryl | OB(O)C1C=CCC=C1 | OB(O)C1C=CCCC1 | -108.9 |
| methylsulfonyl | CS(=O)(=O)C1C=CCC=C1 | CS(=O)(=O)C1C=CCCC1 | -107.6 |

Hydrolysis of the C(=O)-O bond with O

| substituent | molecule | product | reaction enthalpy (kJ/mol) |
| --- | --- | --- | --- |
| bromo | CCNC(=O)OCBr | CCNC(=O)O + OCBr | -2.9 |
| methylsulfonyl | CCNC(=O)OCS(C)(=O)=O | CCNC(=O)O + CS(=O)(=O)CO | 0.7 |
| fluoro | CCNC(=O)OCF | CCNC(=O)O + OCF | 1.3 |
| formyl | CCNC(=O)OCC=O | CCNC(=O)O + O=CCO | 2.4 |
| nitro | CCNC(=O)OC[N+](=O)[O-] | CCNC(=O)O + O=[N+]([O-])CO | 3.8 |
| carbamoyl | CCNC(=O)OCC(N)=O | CCNC(=O)O + NC(=O)CO | 6.9 |
| trifluoromethyl | CCNC(=O)OCC(F)(F)F | CCNC(=O)O + OCC(F)(F)F | 7.2 |
| aminomethyl | CCNC(=O)OCCN | CCNC(=O)O + NCCO | 7.4 |
| cyano | CCNC(=O)OCC#N | CCNC(=O)O + N#CCO | 9.8 |
| ethynyl | C#CCOC(=O)NCC | C#CCO + CCNC(=O)O | 10.4 |
| acetamido | CCNC(=O)OCNC(C)=O | CC(=O)NCO + CCNC(=O)O | 11.9 |
| mercapto | CCNC(=O)OCS | CCNC(=O)O + OCS | 13.0 |
| benzyl | CCNC(=O)OCCc1ccccc1 | CCNC(=O)O + OCCc1ccccc1 | 13.6 |
| cyclopropyl | CCNC(=O)OCC1CC1 | CCNC(=O)O + OCC1CC1 | 15.3 |
| hydroxy | CCNC(=O)OCO | CCNC(=O)O + OCO | 15.9 |
| phenyl | CCNC(=O)OCc1ccccc1 | CCNC(=O)O + OCc1ccccc1 | 16.0 |
| methyl | CCNC(=O)OCC | CCNC(=O)O + CCO | 16.7 |
| tert-butyl | CCNC(=O)OCC(C)(C)C | CC(C)(C)CO + CCNC(=O)O | 16.9 |
| ethyl | CCCOC(=O)NCC | CCCO + CCNC(=O)O | 16.9 |
| hydroxymethyl | CCNC(=O)OCCO | CCNC(=O)O + OCCO | 17.0 |